Conformers of O=C(OCS(=O)(=O)c1ccccc1CC(O)O)c1n[nH]cc1NO (computed, gas phase, atoms numbered as in the SMILES, hydrogens last, ±0.1 kcal/mol)

conformer: shape | ΔE (kcal/mol)
- 1: O1-C2-O3-C4 -7°; C2-O3-C4-S5 -101°; O3-C4-S5-O6 170°; C4-S5-C8-C9 91°; C12-C13-C14-C15 84°; hydrogen bond O17-H···O7 1.93 Å; hydrogen bond N23-H···O1 2.29 Å | 0.00
- 2: O1-C2-O3-C4 -12°; C2-O3-C4-S5 -99°; O3-C4-S5-O6 139°; C4-S5-C8-C9 77°; C12-C13-C14-C15 -96°; hydrogen bond O17-H···N19 1.91 Å; hydrogen bond N23-H···O1 2.22 Å | 1.68
- 3: O1-C2-O3-C4 -6°; C2-O3-C4-S5 -143°; O3-C4-S5-O6 53°; C4-S5-C8-C9 -91°; C12-C13-C14-C15 25°; hydrogen bond O17-H···N19 2.00 Å; hydrogen bond O24-H···O1 2.04 Å | 3.05
- 4: O1-C2-O3-C4 6°; C2-O3-C4-S5 98°; O3-C4-S5-O6 -180°; C4-S5-C8-C9 1°; C12-C13-C14-C15 -74°; hydrogen bond O16-H···O7 1.90 Å; hydrogen bond N23-H···O1 2.29 Å | 6.05
- 5: O1-C2-O3-C4 -3°; C2-O3-C4-S5 -109°; O3-C4-S5-O6 64°; C4-S5-C8-C9 -84°; C12-C13-C14-C15 -7°; hydrogen bond O24-H···O16 1.90 Å | 7.93